Bond dissociation enthalpies, calculated (isolated molecules, 298.15 K, ±0.02 eV)

NCC(=O)c1cccc(N)c1:

bond: radicals formed | bond dissociation enthalpy (eV)
- C-N: amino radical ([NH2]) + [CH2]C(=O)c1cccc(N)c1 | 3.499
- C-C: [CH2]N + Nc1cccc([C]=O)c1 | 3.361
- C-C: NC[C]=O + Nc1c[c]ccc1 | 4.242
- C-N: NCC(=O)c1c[c]ccc1 + amino radical ([NH2]) | 4.538
- N-H: [NH]CC(=O)c1cccc(N)c1 + hydrogen atom ([H]) | 4.340
- C-H: N[CH]C(=O)c1cccc(N)c1 + hydrogen atom ([H]) | 3.290
- C-H: NCC(=O)c1[c]ccc(N)c1 + hydrogen atom ([H]) | 4.887
- C-H: NCC(=O)c1c[c]cc(N)c1 + hydrogen atom ([H]) | 4.889
- C-H: NCC(=O)c1cc[c]c(N)c1 + hydrogen atom ([H]) | 4.913
- N-H: [NH]c1cccc(C(=O)CN)c1 + hydrogen atom ([H]) | 3.982
- C-H: NCC(=O)c1[c]c(N)ccc1 + hydrogen atom ([H]) | 4.884

NCC(=O)c1cccc(S)c1:

- C-N: amino radical ([NH2]) + [CH2]C(=O)c1cccc(S)c1 | 3.498
- C-C: [CH2]N + O=[C]c1cccc(S)c1 | 3.370
- C-C: NC[C]=O + Sc1c[c]ccc1 | 4.225
- C-S: NCC(=O)c1c[c]ccc1 + sulfanyl radical ([SH]) | 3.803
- N-H: [NH]CC(=O)c1cccc(S)c1 + hydrogen atom ([H]) | 4.351
- C-H: N[CH]C(=O)c1cccc(S)c1 + hydrogen atom ([H]) | 3.285
- C-H: NCC(=O)c1[c]ccc(S)c1 + hydrogen atom ([H]) | 4.872
- C-H: NCC(=O)c1c[c]cc(S)c1 + hydrogen atom ([H]) | 4.900
- C-H: NCC(=O)c1cc[c]c(S)c1 + hydrogen atom ([H]) | 4.910
- S-H: NCC(=O)c1cccc([S])c1 + hydrogen atom ([H]) | 3.511
- C-H: NCC(=O)c1[c]c(S)ccc1 + hydrogen atom ([H]) | 4.880

NCC(=O)c1cccc([N+](=O)[O-])c1:

- C-N: amino radical ([NH2]) + [CH2]C(=O)c1cccc([N+](=O)[O-])c1 | 3.485
- C-C: [CH2]N + O=[C]c1cccc([N+](=O)[O-])c1 | 3.407
- C-C: NC[C]=O + O=[N+]([O-])c1c[c]ccc1 | 4.221
- N-H: [NH]CC(=O)c1cccc([N+](=O)[O-])c1 + hydrogen atom ([H]) | 4.366
- C-H: N[CH]C(=O)c1cccc([N+](=O)[O-])c1 + hydrogen atom ([H]) | 3.221
- C-H: NCC(=O)c1[c]ccc([N+](=O)[O-])c1 + hydrogen atom ([H]) | 4.892
- C-H: NCC(=O)c1c[c]cc([N+](=O)[O-])c1 + hydrogen atom ([H]) | 4.924
- C-H: NCC(=O)c1cc[c]c([N+](=O)[O-])c1 + hydrogen atom ([H]) | 5.020
- C-H: NCC(=O)c1[c]c([N+](=O)[O-])ccc1 + hydrogen atom ([H]) | 4.961
- C-N: NCC(=O)c1c[c]ccc1 + O=[N+][O-] | 3.150

NCCC(=O)c1cccc(C(F)(F)F)c1:

- C-N: amino radical ([NH2]) + [CH2]CC(=O)c1cccc(C(F)(F)F)c1 | 3.771
- C-C: [CH2]N + [CH2]C(=O)c1cccc(C(F)(F)F)c1 | 3.399
- C-C: [CH2]CN + O=[C]c1cccc(C(F)(F)F)c1 | 3.762
- C-C: NCC[C]=O + FC(F)(F)c1c[c]ccc1 | 4.273
- C-C: NCCC(=O)c1c[c]ccc1 + F[C](F)F | 4.770
- C-F: NCCC(=O)c1cccc([C](F)F)c1 + fluorine atom ([F]) | 5.169
- N-H: [NH]CCC(=O)c1cccc(C(F)(F)F)c1 + hydrogen atom ([H]) | 4.374
- C-H: N[CH]CC(=O)c1cccc(C(F)(F)F)c1 + hydrogen atom ([H]) | 4.005
- C-H: NC[CH]C(=O)c1cccc(C(F)(F)F)c1 + hydrogen atom ([H]) | 4.049
- C-H: NCCC(=O)c1[c]ccc(C(F)(F)F)c1 + hydrogen atom ([H]) | 4.879
- C-H: NCCC(=O)c1c[c]cc(C(F)(F)F)c1 + hydrogen atom ([H]) | 4.916
- C-H: NCCC(=O)c1cc[c]c(C(F)(F)F)c1 + hydrogen atom ([H]) | 4.956
- C-H: NCCC(=O)c1[c]c(C(F)(F)F)ccc1 + hydrogen atom ([H]) | 4.910